## Enthalpies of homolysis, computed (isolated molecules, 298.15 K, ±0.5 kcal/mol)

### CCC(N)CSC

bond: radicals formed, enthalpy of homolysis (kcal/mol)
- C-S: CCC(N)C[S] + methyl radical ([CH3]), 73.4
- C-S: [CH2]C(N)CC + C[S], 74.5
- C-C: CC[CH]N + [CH2]SC, 76.6
- C-C: ethyl radical ([CH2]C) + CSC[CH]N, 80.5
- C-N: CC[CH]CSC + amino radical ([NH2]), 85.9
- C-C: methyl radical ([CH3]) + [CH2]C(N)CSC, 89.8
- C-H: CC[C](N)CSC + hydrogen atom ([H]), 90.0
- C-H: [CH2]SCC(N)CC + hydrogen atom ([H]), 93.4
- C-H: CCC(N)[CH]SC + hydrogen atom ([H]), 93.8
- C-H: C[CH]C(N)CSC + hydrogen atom ([H]), 99.6
- C-H: [CH2]CC(N)CSC + hydrogen atom ([H]), 101.1
- N-H: CCC([NH])CSC + hydrogen atom ([H]), 101.4

### CC(=O)Nc1cc2ccc([N+](=O)[O-])cc2o1

- C-N: acetyl radical (C[C]=O) + [NH]c1cc2ccc([N+](=O)[O-])cc2o1, 73.8
- C-N: CC(=O)Nc1cc2cc[c]cc2o1 + O=[N+][O-], 74.9
- N-H: CC(=O)[N]c1cc2ccc([N+](=O)[O-])cc2o1 + hydrogen atom ([H]), 89.2
- C-C: methyl radical ([CH3]) + O=[C]Nc1cc2ccc([N+](=O)[O-])cc2o1, 90.5
- C-H: [CH2]C(=O)Nc1cc2ccc([N+](=O)[O-])cc2o1 + hydrogen atom ([H]), 97.7
- C-H: CC(=O)Nc1cc2[c]cc([N+](=O)[O-])cc2o1 + hydrogen atom ([H]), 114.4
- C-H: CC(=O)Nc1cc2c[c]c([N+](=O)[O-])cc2o1 + hydrogen atom ([H]), 115.7
- C-H: CC(=O)Nc1cc2ccc([N+](=O)[O-])[c]c2o1 + hydrogen atom ([H]), 117.8
- C-N: CC([NH])=O + O=[N+]([O-])c1ccc2c[c]oc2c1, 119.7
- C-H: CC(=O)Nc1[c]c2ccc([N+](=O)[O-])cc2o1 + hydrogen atom ([H]), 122.0